## Calculated heats of reaction (isolated molecules, 298.15 K, ±3 kJ/mol)

reaction: reaction enthalpy (kJ/mol) | Gibbs energy of reaction (kJ/mol) | log10 K
NC(=O)CCC(F)Cl + O ⇌ NC(=O)CCC(O)F + Cl: -22 | -17 | 2.9
NC(=O)CCC(F)Cl + ClCl ⇌ NC(=O)CCC(F)(Cl)Cl + Cl: -111 | -111 | 19.4
NCC(Cl)CCC(N)=O + ClCl ⇌ NCC(Cl)CC(Cl)C(N)=O + Cl: -117 | -113 | 19.8
NCC(Cl)CCC(N)=O + C ⇌ CCCC(N)=O + NCCCl: 31 | 19 | -3.4
NCC(Cl)CCC1CO1 + ClCl ⇌ NCC(Cl)CC(Cl)C1CO1 + Cl: -128 | -126 | 22.1
NCC(Cl)CCC1CO1 ⇌ NC=CCCC1CO1 + Cl: 50 | 4 | -0.8
NCC(Cl)CCCO ⇌ NCC=CCCO + Cl: 68 | 21 | -3.7
NCC(Cl)CCCO + O ⇌ NCC(O)CCCO + Cl: 9 | 10 | -1.7
NCCCC(Cl)c1ccccc1 + ClCl ⇌ NCCCC(Cl)(Cl)c1ccccc1 + Cl: -111 | -106 | 18.6
NCCCC(Cl)c1ccccc1 + C ⇌ Cc1ccccc1 + NCCCCCl: 18 | 3 | -0.5
Nc1ccc(C(Cl)CCc2ccncc2)cc1 + ClCl ⇌ Nc1ccc(C(Cl)CCc2ccncc2)c(Cl)c1 + Cl: -123 | -119 | 20.9
Nc1ccc(C(Cl)CCc2ccncc2)cc1 + C ⇌ CC(Cl)c1ccc(N)cc1 + CCc1ccncc1: 18 | 4 | -0.6